**Isomers (calculated, gas phase, 298.15 K, ±0.011 eV)**

C6H9NO2

{"isomer": "N#C/C=C/[C@@H](O)CCO", "delta_h_relative_to_the_lowest_isomer_listed_ev": 0.000}
{"isomer": "N#C/C=C\\[C@@H](O)CCO", "delta_h_relative_to_the_lowest_isomer_listed_ev": 0.080}

C16H18N2O2S

{"isomer": "O=S(=O)(c1cnc2ccccc2n1)[C@@H]1CC[C@@H]2CC[C@@H]2C1", "delta_h_relative_to_the_lowest_isomer_listed_ev": 0.000}
{"isomer": "O=S(=O)(c1cnc2ccccc2n1)[C@@H]1CC[C@H]2CC[C@H]2C1", "delta_h_relative_to_the_lowest_isomer_listed_ev": 0.001}
{"isomer": "O=S(=O)(c1cnc2ccccc2n1)[C@@H]1CC[C@H]2CC[C@@H]2C1", "delta_h_relative_to_the_lowest_isomer_listed_ev": 0.215}
{"isomer": "O=S(=O)(c1cnc2ccccc2n1)[C@@H]1CC[C@@H]2CC[C@H]2C1", "delta_h_relative_to_the_lowest_isomer_listed_ev": 0.271}